# Proton affinities, calculated (isolated molecules, 298.15 K, ±0.5 kcal/mol)

## N#CN1CCCC1

{"ion_formed": "[NH+]#CN1CCCC1", "atom": "N", "proton_affinity_kcal_per_mol": 209.5}
{"ion_formed": "N#C[NH+]1CCCC1", "atom": "N", "proton_affinity_kcal_per_mol": 193.2}

## NC(=O)C1CCN(Br)C1

{"ion_formed": "NC(=O)C1CC[NH+](Br)C1", "atom": "N", "proton_affinity_kcal_per_mol": 224.3}
{"ion_formed": "NC(=[OH+])C1CCN(Br)C1", "atom": "O", "proton_affinity_kcal_per_mol": 220.1}

## NC(=O)C1CCN(C2CC2)C1

{"ion_formed": "NC(=O)C1CC[NH+](C2CC2)C1", "atom": "N", "proton_affinity_kcal_per_mol": 237.4}
{"ion_formed": "NC(=[OH+])C1CCN(C2CC2)C1", "atom": "O", "proton_affinity_kcal_per_mol": 218.6}

## NC(=O)C1CCN(CO)C1

{"ion_formed": "NC(=O)C1CC[NH+](CO)C1", "atom": "N", "proton_affinity_kcal_per_mol": 234.9}
{"ion_formed": "NC(=[OH+])C1CCN(CO)C1", "atom": "O", "proton_affinity_kcal_per_mol": 226.0}

## NC(=O)C1CCN(Cc2ccccc2)C1

{"ion_formed": "NC(=O)C1CC[NH+](Cc2ccccc2)C1", "atom": "N", "proton_affinity_kcal_per_mol": 239.9}

## NC(=O)C1CCN(F)C1

{"ion_formed": "NC(=O)C1CC[NH+](F)C1", "atom": "N", "proton_affinity_kcal_per_mol": 216.9}
{"ion_formed": "NC(=[OH+])C1CCN(F)C1", "atom": "O", "proton_affinity_kcal_per_mol": 213.8}

## NC(=O)C1CCN(N)C1

{"ion_formed": "NC(=O)C1CC[NH+](N)C1", "atom": "N", "proton_affinity_kcal_per_mol": 232.7}
{"ion_formed": "NC(=O)C1CCN([NH3+])C1", "atom": "N", "proton_affinity_kcal_per_mol": 229.6}

## NC(=O)C1CCN(S)C1

{"ion_formed": "NC(=O)C1CC[NH+](S)C1", "atom": "N", "proton_affinity_kcal_per_mol": 224.9}
{"ion_formed": "NC(=[OH+])C1CCN(S)C1", "atom": "O", "proton_affinity_kcal_per_mol": 220.8}
{"ion_formed": "NC(=O)C1CCN([SH2+])C1", "atom": "S", "proton_affinity_kcal_per_mol": 203.0}